## Enthalpies of homolysis, calculated (gas phase, 298.15 K, ±2 kJ/mol)

### Nc1ccc(Br)cc1O

bond: radicals formed; enthalpy of homolysis (kJ/mol)
C-H: Nc1c[c]c(Br)cc1O + hydrogen atom ([H]); 479.5
C-H: Nc1ccc(Br)[c]c1O + hydrogen atom ([H]); 478.9
C-H: Nc1[c]cc(Br)cc1O + hydrogen atom ([H]); 474.0
C-O: Nc1[c]cc(Br)cc1 + hydroxyl radical ([OH]); 468.8
C-N: amino radical ([NH2]) + Oc1[c]ccc(Br)c1; 440.6
N-H: [NH]c1ccc(Br)cc1O + hydrogen atom ([H]); 349.1
C-Br: Nc1cc[c]cc1O + bromine atom ([Br]); 344.6
O-H: Nc1ccc(Br)cc1[O] + hydrogen atom ([H]); 326.4

### C=CC(Br)SC=CN(C)C

C-H: [CH]=CC(Br)SC=CN(C)C + hydrogen atom ([H]); 467.2
C-H: C=[C]C(Br)SC=CN(C)C + hydrogen atom ([H]); 461.4
C-H: C=CC(Br)SC=[C]N(C)C + hydrogen atom ([H]); 441.9
C-H: C=CC(Br)S[C]=CN(C)C + hydrogen atom ([H]); 434.6
C-N: [CH]=CSC(Br)C=C + C[N]C; 410.3
C-C: vinyl radical ([CH]=C) + CN(C)C=CS[CH]Br; 393.4
C-H: [CH2]N(C)C=CSC(Br)C=C + hydrogen atom ([H]); 381.4
C-S: C=CC([S])Br + [CH]=CN(C)C; 372.3
C-H: C=C[C](Br)SC=CN(C)C + hydrogen atom ([H]); 340.6
C-N: C=CC(Br)SC=C[N]C + methyl radical ([CH3]); 274.2
C-Br: C=C[CH]SC=CN(C)C + bromine atom ([Br]); 217.6
C-S: C=C[CH]Br + CN(C)C=C[S]; 185.0

### FC(F)(F)C(=CCCl)C1CC1

C-F: fluorine atom ([F]) + F[C](F)C(=CCCl)C1CC1; 484.8
C-C: FC(F)(F)[C]=CCCl + [CH]1CC1; 474.6
C-H: FC(F)(F)C(=[C]CCl)C1CC1 + hydrogen atom ([H]); 464.6
C-H: FC(F)(F)C(=CCCl)C1[CH]C1 + hydrogen atom ([H]); 456.4
C-C: F[C](F)F + ClCC=[C]C1CC1; 436.6
C-C: [CH]=C(C1CC1)C(F)(F)F + [CH2]Cl; 416.6
C-H: FC(F)(F)C(=CCCl)[C]1CC1 + hydrogen atom ([H]); 395.7
C-H: FC(F)(F)C(=C[CH]Cl)C1CC1 + hydrogen atom ([H]); 351.6
C-Cl: [CH2]C=C(C1CC1)C(F)(F)F + chlorine atom ([Cl]); 286.7